Conformers (calculated, gas phase, atoms numbered as in the SMILES, hydrogens last, from a machine-learned potential, ±0.4 kJ/mol)

O=C(Oc1nn[nH]n1)[C@H]1COc2ccoc21

conformer: shape | ΔE (kJ/mol)
- 1: O1-C2-O3-C4 0°; C2-O3-C4-N5 93°; O1-C2-C9-C10 0° | 0.0
- 2: O1-C2-O3-C4 -2°; C2-O3-C4-N5 -89°; O1-C2-C9-C10 2° | 0.7
- 3: O1-C2-O3-C4 -5°; C2-O3-C4-N5 -84°; O1-C2-C9-C10 1° | 0.7
- 4: O1-C2-O3-C4 0°; C2-O3-C4-N5 96°; O1-C2-C9-C10 123° | 2.6

NCc1ccc2nc(C3CC3)[nH]c2c1

- 1: H15-N1-C2-C3 61°; N1-C2-C3-C4 -77°; N7-C8-C9-C10 -35° | 0.0
- 2: H15-N1-C2-C3 -65°; N1-C2-C3-C4 -45°; N7-C8-C9-C10 -33° | 1.4
- 3: H15-N1-C2-C3 -177°; N1-C2-C3-C4 -142°; N7-C8-C9-C10 -141° | 5.9
- 4: H15-N1-C2-C3 58°; N1-C2-C3-C4 -86°; N7-C8-C9-C10 144° | 6.7
- 5: H15-N1-C2-C3 -63°; N1-C2-C3-C4 -50°; N7-C8-C9-C10 142° | 8.0

O=CCC(=O)OCBr

- 1: O1-C2-C3-C4 -138°; C2-C3-C4-O5 -15°; C3-C4-O6-C7 176°; C4-O6-C7-Br8 -83° | 0.0
- 2: O1-C2-C3-C4 0°; C2-C3-C4-O5 -98°; C3-C4-O6-C7 -178°; C4-O6-C7-Br8 -86° | 0.2
- 3: O1-C2-C3-C4 135°; C2-C3-C4-O5 141°; C3-C4-O6-C7 177°; C4-O6-C7-Br8 -84° | 3.2
- 4: O1-C2-C3-C4 -2°; C2-C3-C4-O5 97°; C3-C4-O6-C7 175°; C4-O6-C7-Br8 -180° | 8.8
- 5: O1-C2-C3-C4 145°; C2-C3-C4-O5 27°; C3-C4-O6-C7 -178°; C4-O6-C7-Br8 177° | 8.9